Enthalpies of isomers, computed (isolated molecules, 298.15 K):

C10H16N6O4 (±1.3 kJ/mol)

isomer: relative enthalpy (kJ/mol)
CC[C@]1(NO)N[C@]2(C#N)CC[C@@](/C=N/O)([N+](=O)[O-])N[C@H]12: 0
CC[C@]1(NO)N[C@]2(C#N)CC[C@](/C=N/O)([N+](=O)[O-])N[C@H]12: 7
CC[C@]1(NO)N[C@]2(C#N)CC[C@](/C=N\O)([N+](=O)[O-])N[C@@H]12: 48
CC[C@]1(NO)N[C@]2(C#N)CC[C@@](/C=N/O)([N+](=O)[O-])N[C@@H]12: 63

C17H21N3 (±4 kJ/mol)

CCc1cc(CN)c2c(ccc3nc[nH]c32)c1C(C)C: 0
c1cc(CN[C@H]2C[C@@H]3CCC[C@@H]3C2)c2nccnc2c1: 83
C[C@]1(CNc2cccnc2)CCCc2ccncc2C1: 84

C16H30N6O2 (±1.4 kJ/mol)

CC(C)(C)[C@H](N)c1nnc(CNC(=O)N2CCCCCC[C@H]2O)[nH]1: 0
CC(C)(C)[C@H](N)c1nnc(CNC(=O)N2CCCCCC[C@@H]2O)[nH]1: 2

C12H13F3O (±1.1 kJ/mol)

FC(F)(F)[C@H]1CCC[C@@H](c2ccccc2)O1: 0
FC(F)(F)[C@H]1CCC[C@H](c2ccccc2)O1: 6

C6H7F3N2O (±0.9 kJ/mol)

CN(/C=C/C#N)COC(F)(F)F: 0
CN(/C=C\C#N)COC(F)(F)F: 6

C10H18O (±0.9 kJ/mol)

CC(C)[C@H]1CCCC[C@@H]1C=O: 0
CC(C)[C@H]1CCCC[C@H]1C=O: 9

C7H13NO5S (±1 kJ/mol)

C[C@H]1COC[C@@H]([N+](=O)[O-])[C@@H]1S(C)(=O)=O: 0
C[C@H]1COC[C@H]([N+](=O)[O-])[C@H]1S(C)(=O)=O: 2
C[C@H]1COC[C@H]([N+](=O)[O-])[C@@H]1S(C)(=O)=O: 3
C[C@H]1COC[C@@H]([N+](=O)[O-])[C@H]1S(C)(=O)=O: 23

C9H20Si2 (±0.9 kJ/mol)

C[Si](C)(C)[C@H]1CCC=C[C@@H]1[SiH3]: 0
C[Si](C)(C)[C@H]1CCC=C[C@H]1[SiH3]: 3